Geometry (computed, gas phase, Å, at the energy minimum):

38
C15H14BrF2N3O3
H -0.2998 3.0626 -2.6013
C -1.9166 1.1877 -2.9395
Br -4.0764 -1.3876 1.2772
F 1.9663 0.0689 -3.3540
H -0.7226 2.2165 -0.4740
C -0.7301 0.3209 -2.6027
H 0.8270 2.2881 -3.7205
C 0.0676 1.4647 -0.4422
H 1.4210 3.0297 -2.2310
C 1.8296 -0.0536 1.3587
O -0.1159 -1.8298 4.9187
C 2.9958 0.8432 -1.4583
H -0.3464 -0.0993 -3.5324
H 3.7437 0.0497 -1.3111
H 0.0968 -2.0249 5.8347
O 3.2177 2.0023 -1.2448
C 0.3986 1.1349 -1.9237
N -1.8755 -2.7498 2.9495
C 1.6744 0.3003 -2.0345
C 0.6066 2.4617 -2.6683
H -1.4327 -2.8553 3.8490
C 0.4283 -0.3537 1.3252
H -1.9103 1.6527 -3.9395
C -0.4114 0.3500 0.4582
O -2.8393 1.3989 -2.1869
F 1.4843 -0.9305 -1.4828
H -2.4604 0.5347 -0.1521
C -2.2316 -0.9835 1.3248
N 2.9678 0.1633 1.3856
H -2.8799 -2.8084 2.9877
C -0.0364 -1.3574 2.1953
H 0.9402 1.9528 -0.0050
C 0.9729 -2.0862 2.9902
H 1.8581 -2.4388 2.4743
C -1.7652 0.0136 0.4912
H -1.0506 -0.4941 -1.9570
N 1.0032 -2.3405 4.2428
C -1.3990 -1.7038 2.1985
SMILES: C[C@](CC=O)(Cc1cc(Br)c(N)c(/C=N\O)c1C#N)C(F)(F)C=O

38
C11H22N2O2Si
H -1.7404 1.6897 -3.7149
H -3.7703 2.4175 -1.3555
H 0.2557 -0.5881 1.9748
H -1.2349 -4.8824 1.9769
H -1.6173 0.1161 -2.9317
O -0.3816 -4.4941 1.7570
C 0.4359 -1.0547 0.9962
C 2.1186 0.7109 0.5885
H 1.3515 2.3069 -0.4204
H -1.4516 4.2960 -2.0831
O -1.7761 -2.7284 1.5935
C 1.8212 -3.0064 1.3700
C 2.6582 -1.7243 1.4599
N 1.1807 1.3119 -0.3625
H -3.4571 0.8666 -0.5810
C -0.5267 -0.4359 0.0026
H 1.9678 -1.1147 -0.4681
H 3.1348 0.9477 0.2712
C -0.6545 -3.1853 1.5090
Si -1.3407 1.9556 -1.2883
H -0.1570 1.0526 -3.2577
H 1.8699 -3.6150 2.2692
H -0.7852 4.2340 -0.4544
H 3.6839 -1.8837 1.1330
C -1.2017 1.1243 -2.9528
C 1.8683 -0.7789 0.5695
H 0.2216 3.8142 -1.8462
C -0.2346 1.0725 -0.0357
H -0.3650 -0.8804 -0.9827
N 0.4525 -2.5062 1.1554
C -0.7828 3.7373 -1.4263
H 2.6752 -1.3533 2.4867
H 2.1325 -3.6215 0.5252
H 1.9824 1.0901 1.6137
H -3.1947 2.3653 0.3096
H -0.4785 1.4664 0.9692
H -1.5581 -0.6162 0.3002
C -3.1019 1.8939 -0.6700
SMILES: C[Si](C)(C)[C@H]1C[C@@H]2[C@H](CCN2C(=O)O)CN1

38
C11H22N2O2Si
H 0.4153 2.1256 2.3438
C 0.4214 -0.5330 -0.1062
C 0.2352 -3.7851 0.0295
H 3.4240 0.7399 -0.3070
H 0.7906 3.9078 -1.5421
C 0.1594 0.8814 -0.6178
H -2.6379 -1.6360 -1.2558
O 0.1837 -4.8019 0.6909
H 1.7563 -4.3534 -0.8649
H 1.8166 1.0559 2.2770
H 3.0875 1.7569 -1.7080
H 1.6160 4.5814 -0.1395
H 3.8291 2.4529 -0.2686
H 2.0482 2.7997 2.3694
H -1.9843 -0.7075 1.5607
H -3.1945 0.7618 -0.6533
N -0.6331 -2.7653 0.0996
H 0.3292 -0.5328 0.9824
C 1.4225 2.0156 1.9403
H -2.0961 0.5263 -2.0206
H -2.4316 -3.6161 0.7686
C 3.0894 1.7307 -0.6173
C -0.5826 -1.5335 -0.6824
N -1.2093 1.2435 -0.2315
C -1.7540 -2.8049 1.0388
H -0.0773 4.1302 -0.0189
H -1.3993 -2.9924 2.0504
H 0.2680 0.8730 -1.7202
C -2.1935 0.4249 -0.9287
H 1.4307 -0.8667 -0.3532
C -2.4039 -1.4316 0.8634
H -3.4807 -1.4678 1.0165
H -0.3201 -1.7594 -1.7159
C -2.0302 -1.0421 -0.5675
C 0.8799 3.8408 -0.4564
O 1.2109 -3.5607 -0.8941
Si 1.4009 2.1246 0.0777
H -1.3863 2.2173 -0.4392
SMILES: C[Si](C)(C)[C@H]1C[C@@H]2[C@@H](CCN2C(=O)O)CN1

39
C15H16N6O2
H 3.2693 -2.3921 1.0654
H 1.8455 -2.7913 2.0176
C 0.6013 1.0083 -0.0472
C 2.4083 -1.9660 1.5820
C -3.5953 2.9424 0.3882
H 1.1225 3.9990 1.4799
H -0.1776 3.1078 -1.7349
H 2.7693 -1.3296 2.3815
N -3.7581 2.5138 -0.8689
O -5.7265 2.4794 1.0257
C 0.0839 -0.9896 -1.2843
C 1.4113 0.2369 0.8302
H 1.6098 -4.6207 -2.2510
N 2.0806 0.8030 1.8763
C 1.4845 -3.5474 -2.1087
H -0.2777 -5.0159 -0.5954
H 1.7111 -3.6842 -0.0003
H 2.4421 -3.0624 -2.2951
H -0.6957 0.9162 -1.7905
C 1.1829 2.9429 1.2565
H -0.4354 -1.4723 -2.1015
N -1.7660 3.0770 -0.4613
C 0.9865 -3.2595 -0.6926
H 0.7767 -3.1951 -2.8592
H 2.5083 2.5085 2.9079
C 1.9641 2.0945 2.0678
N -2.3625 3.3076 0.6900
C -0.3378 3.2935 -0.6757
C 0.8912 -1.7731 -0.4250
C 0.5009 2.4041 0.1987
N -2.5683 2.6086 -1.4077
O -4.4440 3.5867 2.3977
C 1.5508 -1.1730 0.6331
N -4.6791 3.0082 1.3506
C -0.3587 -3.9403 -0.4387
H -0.1322 4.3388 -0.4596
H -1.1215 -3.5589 -1.1186
H -0.7014 -3.7653 0.5807
C -0.0635 0.3595 -1.1134
SMILES: Cc1c(C(C)C)ccc2c(Cn3nnc([N+](=O)[O-])n3)ccnc12